Conformers of C=C(C)COC(=O)OCC1CC1, computed (isolated molecules, atoms numbered as in the SMILES, hydrogens last, ±0.1 kcal/mol):

conformer: shape | ΔE (kcal/mol)
1: C1-C2-C4-O5 124°; C2-C4-O5-C6 179°; C4-O5-C6-O7 1°; O5-C6-O8-C9 -176°; C6-O8-C9-C10 92° | 0.00
2: C1-C2-C4-O5 123°; C2-C4-O5-C6 175°; C4-O5-C6-O7 0°; O5-C6-O8-C9 178°; C6-O8-C9-C10 -94° | 0.00
3: C1-C2-C4-O5 119°; C2-C4-O5-C6 -87°; C4-O5-C6-O7 -6°; O5-C6-O8-C9 -178°; C6-O8-C9-C10 93° | 0.03
4: C1-C2-C4-O5 1°; C2-C4-O5-C6 -178°; C4-O5-C6-O7 1°; O5-C6-O8-C9 -179°; C6-O8-C9-C10 78° | 0.26
5: C1-C2-C4-O5 -124°; C2-C4-O5-C6 -177°; C4-O5-C6-O7 0°; O5-C6-O8-C9 179°; C6-O8-C9-C10 -179° | 0.35